Computed positions (bohr) and forces (hartree/bohr, ±0.00018), distorted molecules. Atoms in the order of the SMILES, hydrogens last

# CC(=O)NCN(C)/C=C/c1ccccc1

Energy above the relaxed shape: 0.4160 hartree

31
positions, forces
C -3.908 5.757 5.232 -0.0900 -0.0948 -0.1825
C -3.975 2.631 5.173 -0.0015 0.2295 0.4223
O -3.962 1.845 7.575 -0.0094 0.0000 -0.0875
N -3.850 1.571 3.333 0.0197 -0.2418 -0.3554
C -3.924 -1.371 2.957 0.0317 -0.0285 0.1139
N -1.304 -2.468 2.672 -0.0962 0.0103 -0.1378
C 0.387 -1.685 4.294 0.0782 0.0328 0.1932
C -0.507 -2.133 0.077 0.0365 0.0144 0.0138
C 2.000 -1.542 -0.444 -0.1417 -0.0422 -0.1420
C 2.680 -1.404 -3.208 -0.0057 0.0105 0.0352
C 1.474 -2.579 -5.099 -0.1225 -0.0537 0.0753
C 1.960 -2.206 -7.460 0.0419 -0.0214 -0.2359
C 4.126 -1.204 -8.627 -0.0895 0.0350 0.4507
C 5.626 0.316 -6.346 -0.0227 -0.0629 -0.1616
C 4.567 0.098 -4.178 0.0713 0.0447 0.1483
H -3.080 6.248 3.308 -0.0027 0.0049 0.0246
H -5.927 6.345 5.010 0.0182 -0.0017 0.0136
H -2.973 6.379 6.606 0.0721 0.0484 0.1158
H -3.284 2.200 1.577 -0.0108 0.0158 0.0221
H -5.385 -2.072 1.684 0.0112 0.0098 -0.0070
H -4.235 -2.340 5.014 -0.0126 0.0381 -0.0458
H 2.040 -3.000 4.608 -0.0068 0.0218 -0.0243
H -0.276 -2.026 6.414 -0.0065 -0.0011 -0.0373
H 0.835 0.469 4.922 -0.0027 -0.0379 -0.0416
H -2.002 -2.127 -1.415 0.0171 -0.0088 0.0175
H 3.245 -1.077 0.734 0.0987 0.0321 0.1008
H -0.476 -3.616 -4.776 0.0458 0.0135 0.0008
H 1.039 -3.142 -9.394 -0.0041 0.0116 0.0667
H 4.736 -1.030 -10.076 0.1181 0.0266 -0.3321
H 7.498 1.005 -6.555 0.0076 0.0134 -0.0066
H 6.023 1.053 -2.717 -0.0425 -0.0182 -0.0172

# CC(=O)Cc1cnn[nH]1

Energy above the relaxed shape: 0.0085 hartree

16
positions, forces
C -2.262 0.574 -4.486 0.0053 0.0257 0.0076
C -0.287 0.818 -2.450 0.0287 0.0268 0.0044
O 1.371 2.495 -2.514 -0.0337 -0.0361 0.0032
C -0.441 -1.142 -0.326 -0.0228 -0.0047 -0.0084
C 0.799 -0.475 2.098 0.0139 0.0017 0.0085
C 0.455 -1.310 4.572 -0.0144 0.0053 -0.0386
N 2.084 -0.153 6.056 0.0330 0.0224 0.0145
N 3.559 1.363 4.663 -0.0039 -0.0114 0.0334
N 2.823 1.123 2.332 -0.0342 -0.0233 -0.0097
H -1.731 1.823 -6.047 -0.0033 -0.0066 0.0022
H -2.463 -1.348 -5.047 -0.0021 -0.0144 -0.0066
H -4.069 1.217 -3.688 0.0039 -0.0025 -0.0027
H -2.520 -1.588 -0.006 0.0254 0.0055 -0.0020
H 0.356 -2.894 -1.142 -0.0016 0.0052 0.0028
H -0.991 -2.545 5.231 -0.0030 -0.0060 0.0058
H 3.517 2.162 0.949 0.0091 0.0124 -0.0146

# COC[C@H]1C=C[C@@H](C(N)=O)C=C1

Energy above the relaxed shape: 0.2115 hartree

25
positions, forces
C 5.123 2.022 0.290 0.0403 -0.0273 0.0479
O 2.629 0.921 0.591 0.0641 0.0667 -0.0598
C 2.677 -0.557 2.656 -0.0674 0.0116 -0.0056
C 0.080 -1.617 2.606 -0.0410 -0.0695 0.0426
C -2.124 0.115 2.902 -0.0094 0.0008 -0.0879
C -3.779 0.623 0.897 0.1543 -0.1221 0.0718
C -3.764 -0.826 -1.378 -0.0968 0.1223 -0.0339
C -3.497 1.141 -3.940 0.1219 -0.0466 0.1111
N -0.991 2.191 -3.665 -0.1888 -0.0660 0.0075
O -4.639 0.716 -5.743 -0.0506 0.0143 -0.0726
C -2.269 -2.802 -1.608 0.1626 -0.1100 0.0920
C -0.429 -3.401 0.545 -0.0398 -0.0227 -0.1350
H 5.564 3.142 -1.247 -0.0197 0.0235 -0.0419
H 5.808 3.200 1.919 -0.0215 -0.0079 -0.0041
H 6.824 0.657 0.187 -0.0352 -0.0004 0.0024
H 2.994 0.494 4.274 0.0087 0.0221 0.0399
H 3.970 -1.924 2.436 0.0507 -0.0566 -0.0015
H -0.052 -2.947 4.265 0.0056 0.0123 -0.0010
H -1.855 1.148 4.507 -0.0132 0.0367 0.0411
H -4.864 1.973 1.051 -0.1170 0.1339 0.0169
H -5.629 -1.516 -1.677 -0.0275 0.0004 -0.0072
H -0.352 3.123 -4.864 0.0642 0.1032 -0.1416
H 0.088 1.873 -2.388 0.0674 -0.0324 0.1119
H -2.554 -3.934 -3.236 0.0073 -0.0192 -0.0070
H 0.769 -5.190 0.162 -0.0193 0.0332 0.0141